## Geometry (computed, gas phase, Å, at the energy minimum)

34
C16H17N
C -0.9790 -1.4262 1.4001
C -0.4877 -2.0507 -1.2521
H 1.0340 -0.6962 1.4394
H -0.3079 -2.3110 -2.2862
H -1.1628 -1.1683 2.4354
H -2.5083 -2.7655 -1.2939
H 2.5135 3.1000 2.2973
H -4.1103 -2.3825 0.4932
H -3.6305 -1.5272 1.9612
H -1.7037 3.0694 1.5578
C -2.0003 -2.0024 0.6426
C -0.6945 2.8317 1.2511
N 2.1681 0.2159 -1.5840
C 0.5251 -1.4640 -0.4985
H -3.3111 -3.2488 1.8006
C 1.6732 2.8440 1.6668
H 2.6950 -1.5202 -0.4715
H 1.2856 1.8567 -2.4568
C 0.2627 -1.1643 0.8411
C 2.1035 -0.9167 -2.5010
H 3.0419 -1.2163 -2.9455
C 1.0406 1.1376 -1.6716
C 0.3801 3.1639 2.0686
H -1.3148 1.8988 -0.5790
C -0.4742 2.1786 0.0434
H 0.1102 0.6373 -1.9661
C 1.8674 -1.1323 -1.0530
C 0.8172 1.8532 -0.3644
H 0.2117 3.6657 3.0109
C -1.7337 -2.3130 -0.6879
C -3.3382 -2.3039 1.2563
H 2.8922 1.9281 0.1475
H 1.2436 -0.9645 -3.1590
C 1.8912 2.1930 0.4572
SMILES: Cc1ccc([C@H]2C[N@@]2Cc2ccccc2)cc1

26
C10H13NOS
H 3.0898 3.3118 2.4832
C 1.8525 -0.1226 0.6820
C 2.3427 0.9062 1.4770
H -1.2996 1.0020 0.2235
C 1.5299 1.9770 1.8454
C 0.5336 -0.1054 0.2340
C 0.0272 -1.2273 -0.5934
H -1.2817 -2.9900 -0.5575
H 2.0245 2.7768 3.7760
H -0.4314 2.8201 1.6488
H -3.2513 -2.4241 -2.3480
H -3.3076 -0.7795 -3.0696
H -3.0736 -2.2167 -4.1120
C 0.2128 1.9905 1.3868
C -1.2431 -1.9403 -0.2933
C 2.0556 3.0743 2.7270
C -0.2829 0.9652 0.5910
C -2.8778 -1.7754 -3.1382
H -1.8485 -1.6083 0.5379
N -1.1740 -0.9821 -1.4035
H 1.4627 3.9806 2.6212
H 2.5014 -0.9426 0.4018
H 3.3728 0.8799 1.8091
S -1.1003 -1.6630 -2.9683
H 0.7837 -1.8521 -1.0568
O -0.6175 -3.0553 -2.9040
SMILES: Cc1ccc([C@H]2C[N@]2[S@](C)=O)cc1

26
C10H13NOS
O -1.3592 1.4564 -3.8214
H 1.4378 -2.1877 1.9088
H -2.5717 -0.0127 -1.7957
N 0.0188 -0.2760 -2.4178
C 0.2051 0.9226 2.3504
H -2.3213 -1.6584 -2.4662
C 0.1534 0.7968 -1.4164
H 1.0295 0.1571 4.7658
H -0.4735 1.6651 -1.5890
C 0.7208 -0.3247 2.6939
C 0.8465 -0.8665 0.3332
C 1.1977 0.5899 -2.4550
H -3.3833 -0.4913 -3.3136
H 1.2481 1.3304 -3.2438
C 1.0376 -1.2120 1.6638
C -2.4934 -0.6115 -2.7013
H 1.0817 -1.5715 -0.4529
S -1.1167 0.0103 -3.6605
H -0.0474 1.6282 3.1312
H 2.1197 0.0942 -2.1856
C 0.0105 1.2743 1.0187
C 0.9038 -0.7189 4.1323
H -0.3908 2.2491 0.7721
C 0.3329 0.3857 -0.0031
H 0.0368 -1.2709 4.4970
H 1.7765 -1.3581 4.2550
SMILES: Cc1ccc([C@H]2C[N@]2[S@@](C)=O)cc1

26
C10H13NOS
C -1.4572 1.3935 -0.6214
C 1.2184 -0.7627 1.9779
O 0.8211 0.4647 -2.7238
H 2.7066 -2.2723 2.3154
H -0.0599 2.6379 -1.7644
N -1.6447 1.1964 -2.0870
H 1.3289 1.5819 -0.4771
H 2.8534 -0.8725 3.3682
C -0.4819 0.6662 0.2378
H -0.6077 -2.0345 -3.0938
H -2.1912 -1.3811 -2.5811
H -1.7645 3.3210 -1.7016
C -1.1142 2.4658 -1.5858
H -0.5812 -1.6823 2.6945
H -2.4329 1.4746 -0.1575
C 2.1378 -1.5339 2.8815
C 1.7270 0.1780 1.0796
H 2.7938 0.3591 1.0493
C -1.1124 -1.2933 -2.4792
H -2.0643 -0.4280 1.1834
C -0.1576 -0.9686 1.9999
S -0.5981 0.3110 -3.0925
C 0.8963 0.8828 0.2217
C -0.9950 -0.2601 1.1448
H -0.7996 -1.3834 -1.4416
H 1.5792 -2.0600 3.6529
SMILES: Cc1ccc([C@H]2C[N@@]2[S@](C)=O)cc1